Bond dissociation enthalpies (calculated, isolated molecules, 298.15 K, some bonds left out, machine-learned potential, ±1.8 kJ/mol)

C1CC2COCC12

bond,radicals formed,bond dissociation enthalpy (kJ/mol)
C-H,C1CC2COC[C]12 + [H] (hydrogen atom),433
C-H,[CH]1CC2COCC12 + [H] (hydrogen atom),417
C-H,[CH]1OCC2CCC12 + [H] (hydrogen atom),394

COCC(N)CO

bond,radicals formed,bond dissociation enthalpy (kJ/mol)
O-H,COCC(N)C[O] + [H] (hydrogen atom),448
N-H,COCC([NH])CO + [H] (hydrogen atom),424
C-O,[CH2]C(N)COC + [OH] (hydroxyl radical),404
C-H,[CH2]OCC(N)CO + [H] (hydrogen atom),404
C-H,CO[CH]C(N)CO + [H] (hydrogen atom),401
C-H,COCC(N)[CH]O + [H] (hydrogen atom),392
C-H,COC[C](N)CO + [H] (hydrogen atom),388
C-N,COC[CH]CO + [NH2] (amino radical),373
C-O,C[O] (methoxy radical) + [CH2]C(N)CO,363
C-O,[CH3] (methyl radical) + NC(C[O])CO,349
C-C,COC[CH]N + [CH2]O,344
C-C,[CH2]OC + N[CH]CO,344

OC(S)OC(F)(F)F

bond,radicals formed,bond dissociation enthalpy (kJ/mol)
C-F,OC(S)O[C](F)F + [F] (fluorine atom),534
O-H,[O]C(S)OC(F)(F)F + [H] (hydrogen atom),437
C-O,[OH] (hydroxyl radical) + FC(F)(F)O[CH]S,402
C-H,O[C](S)OC(F)(F)F + [H] (hydrogen atom),401
C-O,O[CH]S + [O]C(F)(F)F,394
S-H,OC([S])OC(F)(F)F + [H] (hydrogen atom),376
C-S,O[CH]OC(F)(F)F + [SH] (sulfanyl radical),303

O=[N+]([O-])CNCBr

bond,radicals formed,bond dissociation enthalpy (kJ/mol)
N-H,O=[N+]([O-])C[N]CBr + [H] (hydrogen atom),429
C-H,O=[N+]([O-])CN[CH]Br + [H] (hydrogen atom),402
C-N,[CH2][N+](=O)[O-] + [NH]CBr,364
C-N,[NH]C[N+](=O)[O-] + [CH2]Br,358
C-H,O=[N+]([O-])[CH]NCBr + [H] (hydrogen atom),355
C-Br,[CH2]NC[N+](=O)[O-] + [Br] (bromine atom),273
C-N,O=[N+][O-] + [CH2]NCBr,227